Computed conformers (gas phase, atoms numbered as in the SMILES, hydrogens last, ±0.1 kcal/mol)

**CP(C)/C=C/C=C/C=C\CC(=O)O**

conformer,shape,relative energy (kcal/mol)
1,C1-P2-C4-C5 130°; C4-C5-C6-C7 179°; C6-C7-C8-C9 180°; C8-C9-C10-C11 -161°; C9-C10-C11-O12 -6°,0.00
2,C1-P2-C4-C5 129°; C4-C5-C6-C7 180°; C6-C7-C8-C9 -180°; C8-C9-C10-C11 -144°; C9-C10-C11-O12 -16°,0.03
3,C1-P2-C4-C5 -121°; C4-C5-C6-C7 -178°; C6-C7-C8-C9 35°; C8-C9-C10-C11 151°; C9-C10-C11-O12 2°,2.80
4,C1-P2-C4-C5 128°; C4-C5-C6-C7 25°; C6-C7-C8-C9 -180°; C8-C9-C10-C11 -79°; C9-C10-C11-O12 103°,2.81
5,C1-P2-C4-C5 131°; C4-C5-C6-C7 -179°; C6-C7-C8-C9 -179°; C8-C9-C10-C11 -93°; C9-C10-C11-O12 -156°,3.21

**CP(C)/C=C/C=C\C=C/CC(=O)O**

conformer,shape,relative energy (kcal/mol)
1,C1-P2-C4-C5 -132°; C4-C5-C6-C7 180°; C6-C7-C8-C9 180°; C8-C9-C10-C11 179°; C9-C10-C11-O12 -3°,0.00
2,C1-P2-C4-C5 130°; C4-C5-C6-C7 179°; C6-C7-C8-C9 -178°; C8-C9-C10-C11 147°; C9-C10-C11-O12 11°,0.06
3,C1-P2-C4-C5 131°; C4-C5-C6-C7 167°; C6-C7-C8-C9 -54°; C8-C9-C10-C11 111°; C9-C10-C11-O12 -168°,0.37
4,C1-P2-C4-C5 -130°; C4-C5-C6-C7 -179°; C6-C7-C8-C9 178°; C8-C9-C10-C11 113°; C9-C10-C11-O12 -120°,0.40
5,C1-P2-C4-C5 -120°; C4-C5-C6-C7 -178°; C6-C7-C8-C9 -179°; C8-C9-C10-C11 -97°; C9-C10-C11-O12 111°,0.46

**CP(C)/C=C/C=C\C=C\CC(=O)O**

conformer,shape,relative energy (kcal/mol)
1,C1-P2-C4-C5 130°; C4-C5-C6-C7 -180°; C6-C7-C8-C9 180°; C8-C9-C10-C11 -131°; C9-C10-C11-O12 -14°,0.00
2,C1-P2-C4-C5 121°; C4-C5-C6-C7 179°; C6-C7-C8-C9 -178°; C8-C9-C10-C11 132°; C9-C10-C11-O12 13°,0.25
3,C1-P2-C4-C5 130°; C4-C5-C6-C7 179°; C6-C7-C8-C9 -180°; C8-C9-C10-C11 -117°; C9-C10-C11-O12 122°,0.36
4,C1-P2-C4-C5 -131°; C4-C5-C6-C7 180°; C6-C7-C8-C9 179°; C8-C9-C10-C11 -4°; C9-C10-C11-O12 13°,1.67

**CP(C)/C=C/C=C/C=C/CN**

conformer,shape,relative energy (kcal/mol)
1,C1-P2-C4-C5 -129°; C4-C5-C6-C7 -180°; C6-C7-C8-C9 179°; C8-C9-C10-N11 -125°; C9-C10-N11-H26 -177°,0.00
2,C1-P2-C4-C5 127°; C4-C5-C6-C7 179°; C6-C7-C8-C9 -180°; C8-C9-C10-N11 116°; C9-C10-N11-H26 -53°,0.05
3,C1-P2-C4-C5 127°; C4-C5-C6-C7 178°; C6-C7-C8-C9 179°; C8-C9-C10-N11 0°; C9-C10-N11-H26 -60°,0.09
4,C1-P2-C4-C5 51°; C4-C5-C6-C7 180°; C6-C7-C8-C9 180°; C8-C9-C10-N11 124°; C9-C10-N11-H26 -66°,2.81
5,C1-P2-C4-C5 51°; C4-C5-C6-C7 -180°; C6-C7-C8-C9 180°; C8-C9-C10-N11 -116°; C9-C10-N11-H26 53°,2.90

**CP(C)/C=C/C=C/C=C\CN**

conformer,shape,relative energy (kcal/mol)
1,C1-P2-C4-C5 -130°; C4-C5-C6-C7 -179°; C6-C7-C8-C9 180°; C8-C9-C10-N11 123°; C9-C10-N11-H26 -66°,0.00
2,C1-P2-C4-C5 51°; C4-C5-C6-C7 179°; C6-C7-C8-C9 -180°; C8-C9-C10-N11 -112°; C9-C10-N11-H26 54°,2.85
3,C1-P2-C4-C5 -127°; C4-C5-C6-C7 -180°; C6-C7-C8-C9 -180°; C8-C9-C10-N11 -1°; C9-C10-N11-H26 60°,2.96
4,C1-P2-C4-C5 -135°; C4-C5-C6-C7 24°; C6-C7-C8-C9 178°; C8-C9-C10-N11 129°; C9-C10-N11-H26 -67°,3.07
5,C1-P2-C4-C5 -134°; C4-C5-C6-C7 7°; C6-C7-C8-C9 179°; C8-C9-C10-N11 114°; C9-C10-N11-H26 63°,3.19

**CP(C)/C=C/C=C\C=C\CN**

conformer,shape,relative energy (kcal/mol)
1,C1-P2-C4-C5 130°; C4-C5-C6-C7 180°; C6-C7-C8-C9 180°; C8-C9-C10-N11 -124°; C9-C10-N11-H26 -176°,0.00
2,C1-P2-C4-C5 -130°; C4-C5-C6-C7 180°; C6-C7-C8-C9 -179°; C8-C9-C10-N11 117°; C9-C10-N11-H26 63°,0.10
3,C1-P2-C4-C5 131°; C4-C5-C6-C7 -180°; C6-C7-C8-C9 -178°; C8-C9-C10-N11 8°; C9-C10-N11-H26 68°,0.22
4,C1-P2-C4-C5 128°; C4-C5-C6-C7 179°; C6-C7-C8-C9 180°; C8-C9-C10-N11 -122°; C9-C10-N11-H26 -60°,1.67
5,C1-P2-C4-C5 128°; C4-C5-C6-C7 42°; C6-C7-C8-C9 -175°; C8-C9-C10-N11 117°; C9-C10-N11-H26 64°,3.17